# Calculated geometry and vibrations (isolated molecules, Å, at the energy minimum)

## CC(=O)C/C=C/c1cccc(C(F)(F)F)c1, C12H11F3O

Frequencies (harmonic, cm-1): 7, 17, 37, 48, 74, 116, 122, 132, 178, 236, 252, 289, 330, 343, 369, 409, 457, 461, 478, 524, 587, 603, 635, 643, 675, 709, 767, 779, 818, 847, 868, 916, 923, 938, 966, 989, 1003, 1016, 1043, 1095, 1116, 1126, 1176, 1184, 1193, 1210, 1216, 1231, 1301, 1325, 1340, 1352, 1361, 1380, 1400, 1451, 1472, 1476, 1486, 1532, 1641, 1659, 1712, 1778, 3007, 3043, 3076, 3114, 3140, 3165, 3182, 3191, 3192, 3205, 3219
Zero-point energy: 127.7 kcal/mol
Entropy at 298.15 K (vibrations below 60 cm^-1 counted as 60): 527.4 J/(mol K)
Rotational constants (GHz): 1.445, 0.174, 0.162

27
C12H11F3O
H -0.48 0.77 -1.30
F -3.71 -3.49 -0.89
C 1.01 1.23 0.09
C -0.03 0.51 -0.35
C -3.86 -2.60 0.11
H 0.95 -0.95 1.76
H 3.36 4.20 -1.71
C -0.65 -0.61 0.36
C -0.66 -2.30 2.09
H -2.42 -3.55 2.19
O 3.77 1.50 -0.14
H -0.17 -2.79 2.92
F -4.56 -3.21 1.07
C 1.61 2.37 -0.67
H 1.47 1.01 1.04
C -1.92 -2.74 1.68
C 3.75 3.19 -1.82
H -2.40 -0.58 -0.89
H 3.49 2.85 -2.82
F -4.61 -1.60 -0.37
C -0.03 -1.26 1.44
C 3.12 2.26 -0.81
H 4.83 3.18 -1.71
H 1.42 3.32 -0.16
C -2.53 -2.11 0.61
H 1.16 2.46 -1.66
C -1.90 -1.06 -0.05

## CC(=O)C/C=C\c1cccc(C(F)(F)F)c1, C12H11F3O

Frequencies (harmonic, cm-1): 9, 25, 41, 71, 102, 122, 125, 135, 194, 221, 283, 328, 346, 382, 394, 431, 471, 478, 521, 530, 586, 589, 633, 662, 698, 720, 746, 772, 828, 832, 873, 895, 927, 961, 982, 998, 1015, 1022, 1052, 1071, 1098, 1125, 1176, 1179, 1195, 1208, 1218, 1254, 1272, 1304, 1333, 1354, 1363, 1396, 1431, 1470, 1475, 1486, 1491, 1530, 1638, 1658, 1692, 1772, 3042, 3046, 3114, 3130, 3147, 3165, 3168, 3193, 3194, 3205, 3215
Zero-point energy: 128.4 kcal/mol
Entropy at 298.15 K (vibrations below 60 cm^-1 counted as 60): 516.5 J/(mol K)
Rotational constants (GHz): 1.487, 0.212, 0.195

27
C12H11F3O
C 0.09 -1.34 -0.68
H -1.94 -3.13 3.62
C 0.82 2.71 -3.43
H 1.15 2.79 1.20
O -0.05 -0.82 3.22
C 0.41 0.09 -0.73
C 0.50 0.71 -1.98
F -0.38 3.21 -3.76
H 0.64 0.40 1.39
C 0.66 0.86 0.42
H 0.33 0.12 -2.88
C 1.02 2.82 -0.94
C -0.92 -3.04 3.25
H -0.78 -3.80 2.48
H 1.26 3.87 -1.03
F 1.68 3.73 -3.47
H -0.22 -3.20 4.06
H -0.82 -3.05 0.07
C -1.44 -1.37 1.36
C 0.96 2.21 0.30
H -1.52 -0.29 1.24
C -0.69 -1.98 0.21
H -2.44 -1.81 1.39
F 1.17 1.86 -4.40
C 0.79 2.06 -2.08
C -0.73 -1.66 2.67
H 0.50 -1.93 -1.49

## CC(=O)C/C=C/c1cccc(Cl)c1, C11H11ClO

Frequencies (harmonic, cm-1): 22, 36, 50, 83, 112, 131, 190, 201, 249, 291, 304, 395, 415, 445, 458, 474, 557, 609, 633, 694, 716, 774, 805, 840, 866, 902, 913, 922, 965, 988, 996, 1014, 1043, 1102, 1118, 1128, 1184, 1187, 1215, 1236, 1298, 1312, 1336, 1339, 1374, 1400, 1446, 1458, 1474, 1487, 1517, 1616, 1643, 1712, 1779, 3007, 3044, 3073, 3115, 3138, 3165, 3181, 3190, 3195, 3204, 3217
Zero-point energy: 118.6 kcal/mol
Entropy at 298.15 K (vibrations below 60 cm^-1 counted as 60): 480.3 J/(mol K)
Rotational constants (GHz): 2.183, 0.228, 0.209

24
C11H11ClO
C 1.24 -3.87 -2.34
H 0.45 -4.45 -1.86
H -1.92 4.64 1.86
H -1.29 4.11 -0.49
H -0.44 1.87 -1.07
C 0.73 -0.55 -0.41
C 1.23 -1.93 -0.66
H -0.82 0.69 3.04
C -0.01 -0.22 0.66
C 1.00 -2.40 -2.08
C -0.54 1.12 0.95
C -1.53 3.67 1.59
Cl -1.84 3.05 4.20
C -0.91 1.43 2.26
C -1.18 3.36 0.29
H 0.99 0.20 -1.14
C -1.40 2.69 2.57
H 2.31 -1.98 -0.50
O 0.66 -1.65 -2.96
H -0.25 -0.99 1.39
C -0.69 2.10 -0.04
H 1.24 -4.07 -3.40
H 0.79 -2.65 0.03
H 2.18 -4.18 -1.89

## CC(=O)C/C=C\c1cccc(Cl)c1, C11H11ClO

Frequencies (harmonic, cm-1): 27, 42, 76, 111, 117, 133, 186, 231, 236, 340, 382, 414, 435, 459, 469, 526, 542, 609, 659, 699, 732, 751, 812, 831, 862, 892, 905, 944, 982, 998, 1012, 1014, 1051, 1070, 1109, 1126, 1180, 1193, 1220, 1254, 1270, 1302, 1323, 1342, 1396, 1427, 1459, 1470, 1485, 1490, 1517, 1614, 1642, 1690, 1772, 3042, 3045, 3115, 3130, 3146, 3165, 3167, 3193, 3194, 3209, 3216
Zero-point energy: 119.3 kcal/mol
Entropy at 298.15 K (vibrations below 60 cm^-1 counted as 60): 469.3 J/(mol K)
Rotational constants (GHz): 2.043, 0.292, 0.262

24
C11H11ClO
C -2.57 -0.31 -0.91
C -0.87 -0.89 0.70
H 1.05 2.30 -1.24
H -2.97 0.34 -1.67
H 1.37 -0.70 -0.61
C 1.78 0.31 -0.63
Cl -4.82 -1.76 -1.29
C -1.34 -0.04 -0.31
H 3.06 2.58 0.23
C 3.47 1.70 0.73
C 0.71 1.33 -0.89
C -0.61 1.16 -0.75
H -1.24 2.00 -1.04
H 3.74 1.93 1.75
O 2.24 -0.10 1.67
C 2.48 0.57 0.69
H -3.41 -3.15 0.74
H 2.52 0.37 -1.43
H 4.36 1.40 0.18
C -3.30 -1.43 -0.52
H 0.05 -0.68 1.21
C -2.83 -2.29 0.46
C -1.62 -2.00 1.07
H -1.25 -2.65 1.85

## CC(=O)C/C=C/c1cccc(N(C)C)c1, C13H17NO

Frequencies (harmonic, cm-1): 16, 35, 43, 56, 93, 106, 133, 138, 173, 197, 220, 272, 285, 295, 312, 382, 409, 428, 459, 493, 528, 550, 588, 621, 631, 697, 733, 776, 802, 850, 867, 887, 890, 930, 980, 981, 994, 1005, 1026, 1046, 1086, 1098, 1120, 1135, 1155, 1165, 1183, 1197, 1239, 1262, 1274, 1288, 1325, 1328, 1356, 1365, 1386, 1394, 1449, 1470, 1477, 1480, 1486, 1492, 1497, 1504, 1520, 1534, 1540, 1624, 1653, 1700, 1775, 2983, 2989, 3042, 3051, 3087, 3090, 3112, 3114, 3134, 3135, 3144, 3161, 3165, 3178, 3195, 3224, 3226
Zero-point energy: 170.9 kcal/mol
Entropy at 298.15 K (vibrations below 60 cm^-1 counted as 60): 533.6 J/(mol K)
Rotational constants (GHz): 1.038, 0.265, 0.223

32
C13H17NO
C 0.86 0.13 -0.88
C -1.18 -1.16 -1.58
C 0.32 0.67 0.29
H -1.72 -5.01 -0.30
C 2.11 0.55 -1.32
H -0.64 0.32 0.63
H -1.81 -0.63 -0.88
H 0.53 3.61 3.67
H -1.55 2.34 1.71
C 2.80 1.52 -0.60
H 0.96 4.19 2.05
H -1.16 2.37 3.44
C 0.13 -0.87 -1.67
H 0.72 -1.40 -2.41
H 3.77 1.86 -0.94
H -2.73 -1.82 -2.90
C 2.27 2.06 0.56
H -1.16 -2.63 -3.12
H 2.83 2.81 1.09
O -3.45 -3.29 -0.98
C -1.34 -4.39 -1.10
H 2.11 3.23 3.00
N 0.50 2.12 2.23
C -2.34 -3.32 -1.45
H 2.53 0.13 -2.22
C 1.06 3.35 2.75
C 1.02 1.63 1.04
H -1.16 -5.00 -1.98
H -0.39 -3.94 -0.82
C -1.85 -2.22 -2.39
C -0.91 1.91 2.49
H -1.13 0.85 2.57

## CC(=O)C/C=C\c1cccc(N(C)C)c1, C13H17NO

Frequencies (harmonic, cm-1): 12, 36, 59, 75, 95, 114, 123, 145, 180, 193, 230, 257, 290, 333, 387, 413, 427, 466, 482, 490, 527, 552, 562, 620, 674, 706, 720, 753, 800, 825, 878, 881, 893, 906, 976, 980, 998, 999, 1018, 1051, 1079, 1088, 1119, 1131, 1157, 1183, 1186, 1197, 1229, 1261, 1269, 1280, 1302, 1341, 1362, 1381, 1396, 1440, 1452, 1470, 1474, 1481, 1489, 1494, 1498, 1509, 1519, 1537, 1540, 1622, 1652, 1690, 1766, 2977, 2983, 3035, 3045, 3087, 3103, 3116, 3128, 3136, 3142, 3148, 3164, 3166, 3178, 3195, 3226, 3233
Zero-point energy: 171.2 kcal/mol
Entropy at 298.15 K (vibrations below 60 cm^-1 counted as 60): 525.3 J/(mol K)
Rotational constants (GHz): 0.863, 0.413, 0.290

32
C13H17NO
H -1.15 -0.55 1.71
C 2.65 0.46 1.12
C 0.63 0.00 -0.12
H -1.35 -1.02 -1.59
H 3.16 0.98 1.92
C 2.69 -1.05 -0.77
C 0.57 1.56 1.85
H 0.79 -2.62 -3.75
C -3.67 1.83 1.54
H 4.40 -0.54 0.40
C -0.67 1.45 2.35
H -4.32 2.11 0.71
C 1.28 0.65 0.93
N 0.65 -1.55 -1.99
C -0.64 -1.03 -2.41
C 3.34 -0.39 0.27
H -0.57 -0.00 -2.80
C -2.72 0.75 1.10
O -2.80 0.23 0.01
H 1.16 2.40 2.21
H -0.99 2.22 3.04
H -0.42 0.20 -0.28
H -2.14 0.08 3.04
C 1.31 -0.87 -0.98
H 3.27 -1.69 -1.41
H -3.12 2.70 1.89
H 2.12 -2.89 -2.64
C 1.45 -2.13 -3.04
H 2.05 -1.39 -3.58
H -1.03 -1.67 -3.19
C -1.65 0.33 2.10
H -4.27 1.46 2.37